Computed reaction enthalpies from bond strengths (isolated molecules, 298.15 K, bond dissociation enthalpies in kcal/mol, ±0.5 kcal/mol)

NCNC(=O)C[N+](=O)[O-] + hydrogen bromide (Br) → O=[N+]([O-])CBr + NCNC=O: ΔH 15.4 kcal/mol
  broken: C-C in NCNC(=O)C[N+](=O)[O-] 85.6, Br-H in hydrogen bromide (Br) 87.2
  formed: C-Br in O=[N+]([O-])CBr 63.4, C-H in NCNC=O 94.0

O=C(CB(O)O)NCS + water (O) → OCS + NC(=O)CB(O)O: ΔH 7.8 kcal/mol
  broken: C-N in O=C(CB(O)O)NCS 92.3, O-H in water (O) 118.6
  formed: C-O in OCS 89.1, N-H in NC(=O)CB(O)O 114.0